## Reaction enthalpies from bond strengths, calculated (isolated molecules, 298.15 K, bond dissociation enthalpies in kcal/mol, ±0.6 kcal/mol)

C=Cc1cc2cccc(Cc3ccccc3)c2[nH]1 + CCl (chloromethane) → C=CC (propene) + Clc1cc2cccc(Cc3ccccc3)c2[nH]1; broken C-C in C=Cc1cc2cccc(Cc3ccccc3)c2[nH]1 125.2, C-Cl in CCl (chloromethane) 83.6; formed C-C in C=CC (propene) 101.1, C-Cl in Clc1cc2cccc(Cc3ccccc3)c2[nH]1 101.6; ΔH 208.8 - 202.7 = 6.1 kcal/mol

C=Cc1cc2cccc(NC(C)=O)c2[nH]1 + F (hydrogen fluoride) → CF (fluoromethane) + C=Cc1cc2cccc(NC=O)c2[nH]1; broken C-C in C=Cc1cc2cccc(NC(C)=O)c2[nH]1 89.6, F-H in F (hydrogen fluoride) 136.3; formed C-F in CF (fluoromethane) 110.3, C-H in C=Cc1cc2cccc(NC=O)c2[nH]1 95.5; ΔH 225.9 - 205.8 = 20.1 kcal/mol

C=Cc1cc2cccc(S(C)(=O)=O)c2[nH]1 + C (methane) → Cc1cc2cccc(S(C)(=O)=O)c2[nH]1 + C=C (ethylene); broken C-C in C=Cc1cc2cccc(S(C)(=O)=O)c2[nH]1 125.4, C-H in C (methane) 104.7; formed C-C in Cc1cc2cccc(S(C)(=O)=O)c2[nH]1 112.1, C-H in C=C (ethylene) 110.5; ΔH 230.1 - 222.6 = 7.5 kcal/mol